## Conformers of COC(=O)[C@H]([C@H](C)[C@H]1CCCO1)N(C)[C@@H]1CN[C@@H]2NCS[C@H]2C1, calculated (gas phase, atoms numbered as in the SMILES, hydrogens last, machine-learned potential, ±0.1 kcal/mol)

conformer	shape	relative energy (kcal/mol)
1	C1-O2-C3-O4 4°; O2-C3-C5-C6 41°; C3-C5-C6-C7 -170°; C5-C6-C8-C9 -168°; C3-C5-N13-C14 66°; N13 on C15 axial; N19 on C18 equatorial; S21 on C22 equatorial	0.00
2	C1-O2-C3-O4 0°; O2-C3-C5-C6 63°; C3-C5-C6-C7 178°; C5-C6-C8-C9 62°; C3-C5-N13-C14 75°; N13 on C15 axial; N19 on C18 equatorial; S21 on C22 equatorial	0.71
3	C1-O2-C3-O4 0°; O2-C3-C5-C6 -105°; C3-C5-C6-C7 178°; C5-C6-C8-C9 67°; C3-C5-N13-C14 55°	3.39
4	C1-O2-C3-O4 0°; O2-C3-C5-C6 -113°; C3-C5-C6-C7 -178°; C5-C6-C8-C9 62°; C3-C5-N13-C14 54°; N13 on C15 axial; N19 on C18 equatorial; S21 on C22 equatorial	4.06
5	C1-O2-C3-O4 7°; O2-C3-C5-C6 79°; C3-C5-C6-C7 163°; C5-C6-C8-C9 170°; C3-C5-N13-C14 59°	4.17